Computed conformers (isolated molecules, atoms numbered as in the SMILES, hydrogens last, from a machine-learned potential, ±0.4 kJ/mol)

NS(=O)(=O)[C@@H]1C[C@@H]2CCC[C@H]2C[C@@H]1OC(=O)c1ncon1

conformer: shape | relative energy (kJ/mol)
- 1: H22-N1-S2-O3 152°; N1-S2-C5-C6 -179°; C12-C13-O14-C15 140°; C13-O14-C15-O16 -7°; O14-C15-C17-N18 178°; S2 on C5 equatorial; C8 on C7 equatorial; C10 on C11 equatorial; O14 on C13 axial; hydrogen bond N1-H···O16 2.14 Å | 0.00
- 2: H22-N1-S2-O3 -24°; N1-S2-C5-C6 44°; C12-C13-O14-C15 86°; C13-O14-C15-O16 -13°; O14-C15-C17-N18 161°; S2 on C5 equatorial; C8 on C7 equatorial; C10 on C11 equatorial; O14 on C13 axial; hydrogen bond N1-H···N21 2.20 Å | 1.00
- 3: H22-N1-S2-O3 20°; N1-S2-C5-C6 -179°; C12-C13-O14-C15 139°; C13-O14-C15-O16 -6°; O14-C15-C17-N18 -1°; S2 on C5 equatorial; C8 on C7 equatorial; C10 on C11 equatorial; O14 on C13 axial; hydrogen bond N1-H···O16 2.13 Å | 1.35

NS(=O)(=O)[C@@H]1C[C@@H]2CCC[C@H]2C[C@H]1OC(=O)c1ncon1

- 1: H22-N1-S2-O3 -175°; N1-S2-C5-C6 -156°; C12-C13-O14-C15 -84°; C13-O14-C15-O16 10°; O14-C15-C17-N18 -166°; S2 on C5 equatorial; C8 on C7 equatorial; C10 on C11 equatorial; O14 on C13 equatorial; hydrogen bond N1-H···N21 2.25 Å | 0.00
- 2: H22-N1-S2-O3 26°; N1-S2-C5-C6 -153°; C12-C13-O14-C15 -86°; C13-O14-C15-O16 11°; O14-C15-C17-N18 26°; S2 on C5 equatorial; C8 on C7 equatorial; C10 on C11 equatorial; O14 on C13 equatorial; hydrogen bond N1-H···N18 2.19 Å | 0.77
- 3: H22-N1-S2-O3 109°; N1-S2-C5-C6 70°; C12-C13-O14-C15 -137°; C13-O14-C15-O16 5°; O14-C15-C17-N18 -180°; S2 on C5 equatorial; C8 on C7 equatorial; C10 on C11 equatorial; O14 on C13 equatorial; hydrogen bond N1-H···O16 2.14 Å | 1.49
- 4: H22-N1-S2-O3 -23°; N1-S2-C5-C6 70°; C12-C13-O14-C15 -137°; C13-O14-C15-O16 5°; O14-C15-C17-N18 -1°; S2 on C5 equatorial; C8 on C7 equatorial; C10 on C11 equatorial; O14 on C13 equatorial; hydrogen bond N1-H···O16 2.14 Å | 2.78

CC(=O)[C@@H](CCC(=O)O)CS(C)(=O)=O

- 1: C1-C2-C4-C5 107°; C2-C4-C5-C6 -63°; C4-C5-C6-C7 -60°; C5-C6-C7-O8 118°; C6-C7-O9-H23 179° | 0.00
- 2: C1-C2-C4-C5 96°; C2-C4-C5-C6 67°; C4-C5-C6-C7 -177°; C5-C6-C7-O8 4°; C6-C7-O9-H23 -179° | 2.33
- 3: C1-C2-C4-C5 56°; C2-C4-C5-C6 67°; C4-C5-C6-C7 -164°; C5-C6-C7-O8 16°; C6-C7-O9-H23 -178° | 2.62
- 4: C1-C2-C4-C5 80°; C2-C4-C5-C6 74°; C4-C5-C6-C7 -64°; C5-C6-C7-O8 139°; C6-C7-O9-H23 179° | 5.36
- 5: C1-C2-C4-C5 117°; C2-C4-C5-C6 -61°; C4-C5-C6-C7 77°; C5-C6-C7-O8 -119°; C6-C7-O9-H23 -177° | 6.78